## Electron affinities of radicals (calculated, gas phase, 298.15 K, ±2 kJ/mol)

radical: anion, electron affinity (kJ/mol)
CC(C)(C)CSCC[NH]: CC(C)(C)CSCC[NH-], 100